Conformers, calculated (isolated molecules, atoms numbered as in the SMILES, hydrogens last, ±0.1 kcal/mol):

**C=CCC(=O)OC(=O)CC(F)F**

conformer	shape	ΔE (kcal/mol)
1	C1-C2-C3-C4 -116°; C2-C3-C4-O5 -134°; C3-C4-O6-C7 50°; C4-O6-C7-O8 16°; O6-C7-C9-C10 166°	0.00
2	C1-C2-C3-C4 -128°; C2-C3-C4-O5 -10°; C3-C4-O6-C7 147°; C4-O6-C7-O8 -26°; O6-C7-C9-C10 158°	0.83
3	C1-C2-C3-C4 -128°; C2-C3-C4-O5 -9°; C3-C4-O6-C7 170°; C4-O6-C7-O8 144°; O6-C7-C9-C10 -148°	0.87
4	C1-C2-C3-C4 -126°; C2-C3-C4-O5 -6°; C3-C4-O6-C7 -74°; C4-O6-C7-O8 -4°; O6-C7-C9-C10 -46°	1.21
5	C1-C2-C3-C4 -127°; C2-C3-C4-O5 -9°; C3-C4-O6-C7 167°; C4-O6-C7-O8 135°; O6-C7-C9-C10 -53°	1.70

**C=CCC(=O)OC(=O)CC(N)=O**

conformer	shape	ΔE (kcal/mol)
1	C1-C2-C3-C4 118°; C2-C3-C4-O5 137°; C3-C4-O6-C7 -53°; C4-O6-C7-O8 -15°; O6-C7-C9-C10 156°; hydrogen bond N11-H···O8 2.00 Å	0.00
2	C1-C2-C3-C4 -129°; C2-C3-C4-O5 -2°; C3-C4-O6-C7 -154°; C4-O6-C7-O8 28°; O6-C7-C9-C10 -164°; hydrogen bond N11-H···O8 2.00 Å	0.46
3	C1-C2-C3-C4 -127°; C2-C3-C4-O5 -7°; C3-C4-O6-C7 -172°; C4-O6-C7-O8 -136°; O6-C7-C9-C10 137°; hydrogen bond N11-H···O8 2.05 Å	0.72
4	C1-C2-C3-C4 -112°; C2-C3-C4-O5 -87°; C3-C4-O6-C7 -165°; C4-O6-C7-O8 -137°; O6-C7-C9-C10 139°; hydrogen bond N11-H···O8 2.04 Å	0.89
5	C1-C2-C3-C4 119°; C2-C3-C4-O5 -121°; C3-C4-O6-C7 155°; C4-O6-C7-O8 161°; O6-C7-C9-C10 -54°	1.08

**C=CCC(=O)OC(=O)CCC(=O)O**

conformer	shape	ΔE (kcal/mol)
1	C1-C2-C3-C4 -126°; C2-C3-C4-O5 15°; C3-C4-O6-C7 -40°; C4-O6-C7-O8 -18°; O6-C7-C9-C10 -149°	0.00
2	C1-C2-C3-C4 -128°; C2-C3-C4-O5 -8°; C3-C4-O6-C7 -169°; C4-O6-C7-O8 -150°; O6-C7-C9-C10 151°	0.23
3	C1-C2-C3-C4 -114°; C2-C3-C4-O5 129°; C3-C4-O6-C7 -51°; C4-O6-C7-O8 -3°; O6-C7-C9-C10 -28°	0.53
4	C1-C2-C3-C4 -129°; C2-C3-C4-O5 0°; C3-C4-O6-C7 -158°; C4-O6-C7-O8 26°; O6-C7-C9-C10 172°	1.08
5	C1-C2-C3-C4 -5°; C2-C3-C4-O5 -49°; C3-C4-O6-C7 -64°; C4-O6-C7-O8 -12°; O6-C7-C9-C10 -153°	1.41